Bond dissociation enthalpies of FCCc1cccs1, calculated (isolated molecules, 298.15 K, ±0.5 kcal/mol)

{"bond": "C-C", "radicals_formed": "[CH2]F + [CH2]c1cccs1", "bond_dissociation_enthalpy_kcal_per_mol": 77.0}
{"bond": "C-H", "radicals_formed": "FC[CH]c1cccs1 + hydrogen atom ([H])", "bond_dissociation_enthalpy_kcal_per_mol": 86.3}
{"bond": "C-H", "radicals_formed": "F[CH]Cc1cccs1 + hydrogen atom ([H])", "bond_dissociation_enthalpy_kcal_per_mol": 99.9}
{"bond": "C-C", "radicals_formed": "[CH2]CF + [c]1cccs1", "bond_dissociation_enthalpy_kcal_per_mol": 108.4}
{"bond": "C-F", "radicals_formed": "fluorine atom ([F]) + [CH2]Cc1cccs1", "bond_dissociation_enthalpy_kcal_per_mol": 113.0}
{"bond": "C-H", "radicals_formed": "FCCc1[c]ccs1 + hydrogen atom ([H])", "bond_dissociation_enthalpy_kcal_per_mol": 115.4}
{"bond": "C-H", "radicals_formed": "FCCc1c[c]cs1 + hydrogen atom ([H])", "bond_dissociation_enthalpy_kcal_per_mol": 115.5}
{"bond": "C-H", "radicals_formed": "FCCc1cc[c]s1 + hydrogen atom ([H])", "bond_dissociation_enthalpy_kcal_per_mol": 117.8}